**Calculated geometry of CP(C)CC(=O)OCc1ccco1, C9H13O3P (gas phase, Å, at the energy minimum)**

Rotational constants (GHz): 1.092, 0.509, 0.443

26
C9H13O3P
C -0.79 -0.45 -2.95
C -0.57 -0.28 1.74
C 0.58 0.20 2.56
O -1.53 1.30 -1.78
C -1.75 0.18 -1.03
H 3.17 -1.37 0.25
H -0.36 -1.04 -3.74
H 1.43 -1.69 0.43
C -0.94 0.90 -2.94
H 2.56 -2.06 1.76
P 2.18 0.34 1.61
H 1.23 2.19 0.35
C -1.32 -0.92 -1.70
C 1.62 1.21 0.09
H 0.36 1.17 2.99
O -0.81 -1.43 1.47
H 0.76 -0.52 3.36
C -2.32 0.39 0.31
H -2.82 -0.51 0.65
H -3.01 1.24 0.31
H 0.86 0.66 -0.46
H -0.70 1.67 -3.64
C 2.33 -1.36 0.95
H 2.49 1.35 -0.55
O -1.30 0.76 1.26
H -1.36 -1.93 -1.33